Enthalpies of isomers (computed, gas phase, 298.15 K):

**C13H13ClO (±3 kJ/mol)**

isomer: relative enthalpy (kJ/mol)
COc1ccc(/C=C/C=C/C=C\Cl)cc1: 116.5
C=C/C=C/[C@@H](OC=C)c1ccc(Cl)cc1: 147.7
Oc1cc(Cl)cc(C#CC2CCCC2)c1: 99.1
Cl[C@@H](CCc1ccco1)c1ccccc1: 0.0
C=C(/C=C/CC(C)=O)c1ccc(Cl)cc1: 42.4
Cl[C@@H](CCc1ccccc1)c1ccco1: 4.3

**C10H20OSi (±0.9 kJ/mol)**

C[Si](C)(C)/C=C\[C@@H]1C[C@H]1CCO: 2.3
C[Si](C)(C)/C=C\[C@@H]1C[C@@H]1CCO: 7.8
C[Si](C)(C)/C=C/[C@@H]1C[C@H]1CCO: 1.3
C[Si](C)(C)/C=C/[C@@H]1C[C@@H]1CCO: 0.0

**C15H22N2O3S (±1.3 kJ/mol)**

C[C@@H]1CC[C@@H](NS(=O)(=O)c2ccc3c(c2)CCOC3)CN1: 0.0
C[C@@H]1CC[C@H](NS(=O)(=O)c2ccc3c(c2)CCOC3)CN1: 3.5

**C8H16N2O (±0.9 kJ/mol)**

CN(C)C/C=C/C(=O)CCN: 0.0
CN(C)C/C=C\C(=O)CCN: 6.8